Computed positions (Å) and forces (eV/Å, ±0.009), distorted molecules. Atoms in the order of the SMILES, hydrogens last

O=C1OC[C@@H]([SiH3])[C@@H]1[SiH3]:

Energy above the relaxed shape: 0.166 eV

O1: at (-0.055, 2.897, 0.933); force (-0.435, 1.251, 0.698)
C2: at (0.323, 1.891, 0.447); force (-0.314, -1.892, -0.563)
O3: at (1.365, 1.828, -0.388); force (1.244, -0.266, -0.426)
C4: at (1.697, 0.459, -0.727); force (-1.172, 0.334, -1.275)
C5: at (0.377, -0.311, -0.561); force (-0.616, 0.260, -0.569)
Si6: at (0.596, -2.133, -0.253); force (-1.151, -0.252, 1.341)
C7: at (-0.291, 0.484, 0.569); force (0.231, 0.152, 0.543)
Si8: at (-2.161, 0.571, 0.578); force (-0.236, 0.617, -0.436)
H9: at (2.041, 0.441, -1.772); force (-0.056, 0.177, 0.441)
H10: at (2.475, 0.073, -0.101); force (0.488, 0.047, 0.638)
H11: at (-0.262, -0.207, -1.479); force (0.695, 0.077, 0.534)
H12: at (-0.729, -2.856, -0.172); force (0.476, 0.400, -0.108)
H13: at (1.370, -2.741, -1.275); force (0.707, -0.429, -0.847)
H14: at (1.247, -2.305, 1.076); force (0.035, 0.047, -0.227)
H15: at (0.024, 0.103, 1.551); force (0.020, 0.045, -0.036)
H16: at (-2.731, -0.765, 0.593); force (-0.078, -0.446, 0.042)
H17: at (-2.589, 1.247, -0.673); force (0.081, -0.112, 0.050)
H18: at (-2.684, 1.351, 1.701); force (0.079, -0.010, 0.198)

C=C(C)[C@@H]1C[C@@H]1S(C)(=O)=O:

Energy above the relaxed shape: 1.437 eV

C1: at (2.015, 1.010, -0.372); force (0.020, 0.035, -0.016)
C2: at (1.414, -0.104, 0.056); force (0.017, -0.047, 0.001)
C3: at (1.742, -1.453, -0.510); force (-0.018, 0.007, -0.016)
C4: at (0.455, -0.017, 1.203); force (0.051, -0.012, -0.083)
C5: at (-0.435, -1.149, 1.611); force (-0.026, 0.040, -0.004)
C6: at (-1.055, 0.106, 1.064); force (-0.298, 0.009, 0.244)
S7: at (-1.889, 0.010, -0.475); force (-6.330, -0.075, 1.392)
C8: at (-1.517, 1.553, -1.244); force (-0.385, 0.186, -0.040)
O9: at (-3.576, -0.027, -0.145); force (7.112, 0.296, -1.328)
O10: at (-1.291, -1.032, -1.259); force (-0.094, -0.270, -0.170)
H11: at (2.752, 0.981, -1.163); force (-0.022, -0.001, 0.011)
H12: at (1.794, 1.974, 0.070); force (0.005, 0.000, 0.000)
H13: at (2.117, -2.109, 0.276); force (-0.002, -0.009, 0.000)
H14: at (2.502, -1.366, -1.283); force (0.003, 0.002, 0.007)
H15: at (0.858, -1.918, -0.944); force (0.019, -0.009, 0.004)
H16: at (0.818, 0.601, 2.015); force (-0.028, 0.021, -0.025)
H17: at (-0.461, -2.005, 0.953); force (-0.001, -0.002, -0.014)
H18: at (-0.582, -1.354, 2.659); force (-0.019, -0.001, -0.014)
H19: at (-1.568, 0.769, 1.747); force (-0.033, -0.022, -0.033)
H20: at (-1.885, 2.357, -0.612); force (-0.015, -0.029, -0.011)
H21: at (-2.047, 1.548, -2.194); force (-0.009, 0.001, 0.033)
H22: at (-0.444, 1.618, -1.398); force (0.055, -0.121, 0.063)

F[C@@H]1C[C@H]1/C=C\OC(F)(F)F:

Energy above the relaxed shape: 0.342 eV

F1: at (-1.869, 2.071, 1.732); force (-0.121, -0.267, -0.045)
C2: at (-1.070, 1.109, 1.164); force (1.897, 2.737, 0.185)
C3: at (0.374, 1.184, 1.557); force (-1.989, 1.241, -1.659)
C4: at (-0.095, 1.649, 0.129); force (-0.303, 1.906, 2.080)
C5: at (0.252, 0.967, -1.084); force (-0.077, -1.217, -0.973)
C6: at (0.273, -0.359, -1.290); force (0.559, 1.874, -1.130)
O7: at (0.011, -1.215, -0.271); force (-0.004, -1.799, -0.163)
C8: at (0.250, -2.534, -0.596); force (-0.100, 0.560, 1.448)
F9: at (-0.443, -2.949, -1.644); force (0.211, 0.100, 0.009)
F10: at (-0.131, -3.228, 0.476); force (0.293, -0.009, -0.566)
F11: at (1.551, -2.748, -0.822); force (-0.606, -0.051, -0.083)
H12: at (-1.546, 0.209, 1.029); force (-1.017, -1.818, -0.284)
H13: at (0.656, 1.961, 2.212); force (0.196, 0.591, 0.547)
H14: at (0.893, 0.303, 1.581); force (1.221, -1.965, 0.213)
H15: at (-0.111, 2.782, 0.052); force (-0.149, -1.661, 0.140)
H16: at (0.423, 1.583, -1.952); force (0.153, -0.043, -0.124)
H17: at (0.537, -0.754, -2.270); force (-0.164, -0.180, 0.407)

C=Cc1ccc(-c2ccncc2)cc1:

Energy above the relaxed shape: 0.166 eV

C1: at (0.795, -3.694, -2.960); force (0.011, -0.028, 0.011)
C2: at (0.971, -3.376, -1.674); force (0.005, -0.022, -0.034)
C3: at (0.608, -2.107, -1.033); force (-0.038, -0.021, -0.151)
C4: at (1.023, -1.866, 0.278); force (-0.020, 0.046, 0.035)
C5: at (0.709, -0.678, 0.926); force (0.000, -0.009, -0.001)
C6: at (-0.041, 0.305, 0.283); force (0.005, -0.012, -0.015)
C7: at (-0.395, 1.563, 0.970); force (-0.034, 0.005, -0.004)
C8: at (0.478, 2.182, 1.864); force (0.049, -0.024, 0.006)
C9: at (0.094, 3.361, 2.487); force (-0.022, 0.012, 0.004)
N10: at (-1.083, 3.961, 2.287); force (0.011, 0.016, 0.014)
C11: at (-1.916, 3.366, 1.431); force (0.030, -0.031, -0.016)
C12: at (-1.626, 2.186, 0.759); force (0.001, -0.003, -0.008)
C13: at (-0.462, 0.066, -1.030); force (-0.042, 0.001, -0.115)
C14: at (-0.142, -1.116, -1.677); force (-0.809, -0.358, -2.370)
H15: at (0.356, -3.009, -3.671); force (0.004, -0.009, 0.008)
H16: at (1.097, -4.662, -3.332); force (0.000, 0.017, 0.006)
H17: at (1.434, -4.106, -1.019); force (0.000, 0.007, -0.002)
H18: at (1.594, -2.623, 0.799); force (0.001, -0.006, -0.008)
H19: at (1.027, -0.527, 1.948); force (0.002, -0.002, 0.012)
H20: at (1.458, 1.766, 2.057); force (-0.020, 0.008, -0.004)
H21: at (0.765, 3.853, 3.179); force (0.002, -0.002, -0.005)
H22: at (-2.869, 3.855, 1.276); force (-0.022, 0.014, 0.007)
H23: at (-2.361, 1.750, 0.098); force (0.001, 0.003, 0.004)
H24: at (-1.031, 0.822, -1.554); force (0.009, -0.007, 0.012)
H25: at (-0.518, -1.286, -2.792); force (0.874, 0.405, 2.615)

CS/C=C/C=C\C=C/P(C)C:

Energy above the relaxed shape: 0.361 eV

C1: at (1.765, -5.410, 2.513); force (-0.025, -0.009, 0.030)
S2: at (0.390, -4.247, 2.566); force (0.000, -0.002, 0.005)
C3: at (0.672, -3.396, 1.072); force (0.011, 0.000, -0.033)
C4: at (0.299, -2.120, 0.865); force (-0.005, -0.005, 0.011)
C5: at (0.454, -1.476, -0.420); force (0.029, -0.013, -0.051)
C6: at (0.115, -0.206, -0.733); force (-0.014, -0.008, 0.070)
C7: at (-0.496, 0.745, 0.173); force (-0.039, 0.228, -0.118)
C8: at (-0.812, 2.019, -0.138); force (0.565, 0.115, -1.781)
P9: at (-0.499, 2.887, -1.910); force (-0.555, -1.619, 3.150)
C10: at (-2.213, 3.496, -2.014); force (-0.128, 0.408, -0.552)
C11: at (0.298, 4.339, -1.154); force (0.143, 0.545, -0.481)
H12: at (1.721, -6.010, 1.607); force (0.001, -0.008, -0.012)
H13: at (2.716, -4.890, 2.575); force (0.023, 0.011, -0.003)
H14: at (1.657, -6.064, 3.375); force (-0.001, 0.002, -0.011)
H15: at (1.117, -3.975, 0.268); force (-0.009, 0.008, 0.022)
H16: at (-0.128, -1.562, 1.689); force (-0.001, 0.000, -0.003)
H17: at (0.900, -2.085, -1.199); force (0.001, -0.003, 0.000)
H18: at (0.310, 0.142, -1.738); force (0.002, 0.019, -0.031)
H19: at (-0.719, 0.403, 1.177); force (-0.010, -0.009, 0.041)
H20: at (-1.274, 2.631, 0.635); force (0.023, 0.172, -0.222)
H21: at (-2.901, 2.690, -2.264); force (0.113, -0.022, -0.022)
H22: at (-2.186, 4.193, -2.851); force (-0.389, 0.162, -0.064)
H23: at (-2.582, 4.017, -1.130); force (0.195, -0.065, 0.031)
H24: at (1.302, 4.101, -0.807); force (-0.017, -0.081, -0.069)
H25: at (-0.257, 4.811, -0.342); force (-0.103, -0.167, -0.062)
H26: at (0.381, 5.045, -1.981); force (0.193, 0.340, 0.152)

O=C(O)[C@@H]1O[C@H]1[N+](=O)[O-]:

Energy above the relaxed shape: 0.392 eV

O1: at (0.460, -2.029, -1.098); force (-0.004, -0.012, -0.006)
C2: at (-0.434, -1.245, -0.957); force (0.017, 0.024, 0.014)
O3: at (-1.730, -1.508, -1.175); force (-0.014, 0.007, 0.001)
C4: at (-0.258, 0.164, -0.478); force (0.075, 0.008, -0.017)
O5: at (0.990, 0.769, -0.823); force (-0.046, -0.101, -0.029)
C6: at (0.807, 0.410, 0.496); force (-0.115, -0.014, -0.555)
N7: at (0.601, 1.537, 1.446); force (-2.063, 1.196, -7.349)
O8: at (0.909, 1.330, 2.505); force (2.493, -1.659, 8.564)
O9: at (0.104, 2.559, 1.017); force (-0.372, 0.582, -0.638)
H10: at (-1.790, -2.432, -1.449); force (0.003, -0.019, -0.008)
H11: at (-1.111, 0.827, -0.500); force (-0.002, 0.012, 0.003)
H12: at (1.425, -0.364, 0.925); force (0.027, -0.024, 0.021)